**Bonds broken and formed (calculated, isolated molecules, 298.15 K, bond dissociation enthalpies in kJ/mol, ±1.9 kJ/mol)**

O=C(O)CN=CCF + hydrogen, [H][H] -> CC=NCC(=O)O + hydrogen fluoride, F: ΔH -106.5 kJ/mol
  broken: C-F in O=C(O)CN=CCF 409.5, H-H in hydrogen, [H][H] 435.4
  formed: C-H in CC=NCC(=O)O 381.1, F-H in hydrogen fluoride, F 570.3